**Deprotonation enthalpies of SCCCS, computed (isolated molecules, 298.15 K, ±1.7 kJ/mol)**

ion formed: atom | deprotonation enthalpy (kJ/mol)
- [S-]CCCS: S | 1451